Addition of hydrogen cyanide to the carbonyl group with C#N by substituent (computed, isolated molecules, 298.15 K, ±2 kJ/mol)

substituent: molecule | product | reaction enthalpy (kJ/mol)
- methoxy: COCC(=O)CC(O)C#N | COCC(O)(C#N)CC(O)C#N | -48.1
- 4-methoxyphenyl: COc1ccc(CC(=O)CC(O)C#N)cc1 | COc1ccc(CC(O)(C#N)CC(O)C#N)cc1 | -45.7
- bromo: N#CC(O)CC(=O)CBr | N#CC(O)CC(O)(C#N)CBr | -42.0
- H: CC(=O)CC(O)C#N | CC(O)(C#N)CC(O)C#N | -41.8
- methylthio: CSCC(=O)CC(O)C#N | CSCC(O)(C#N)CC(O)C#N | -40.2